Geometry, computed (gas phase, Å, at the energy minimum):

23
C6H12F3NO
C -0.196 0.225 -0.441
H 1.319 0.175 -2.234
H 1.127 1.175 1.806
F -2.412 1.632 0.877
C 1.697 -1.081 0.403
H 2.674 1.267 0.956
F -3.228 -0.198 1.669
C 1.595 1.272 0.816
H -0.251 -1.593 -1.605
H 1.299 -1.329 1.396
H 1.305 2.231 0.391
N 1.228 0.203 -0.096
H -0.439 1.275 -0.618
H 2.783 -1.053 0.477
C -0.385 -0.515 -1.761
C -2.477 0.308 0.683
H -0.682 -0.121 1.648
H -1.395 -0.361 -2.133
C -1.111 -0.319 0.666
O 0.515 -0.030 -2.729
H -1.248 -1.397 0.577
H 1.428 -1.878 -0.287
F -3.147 0.113 -0.461

Structure: CN(C)[C@@H](CO)CC(F)(F)F

21
C6H12N2O
N 0.735 0.682 -0.146
H 1.934 -0.230 -1.645
H 2.731 0.592 0.581
H -1.086 1.412 -0.328
C 1.861 1.262 0.574
H 0.314 -0.415 1.565
H 2.150 2.198 0.100
H -2.092 0.213 1.436
C 0.345 -0.575 0.486
C -2.140 -0.022 0.366
N -1.571 -3.299 1.283
H 1.391 1.428 -1.982
C -1.046 -1.051 0.043
H 0.247 0.098 -2.105
C 1.098 0.476 -1.544
H -1.062 -1.240 -1.032
H 1.088 -1.363 0.293
O -2.010 1.130 -0.427
C -1.340 -2.316 0.719
H -3.118 -0.451 0.161
H 1.572 1.468 1.603

Structure: CN(C)C[C@@H](C#N)CO

25
C6H16N2O
H -1.371 1.660 1.000
H -0.587 -2.030 0.074
H 0.652 -0.994 2.493
O 2.636 -1.304 -0.062
N 0.081 -2.114 0.832
C 0.879 0.218 0.743
H 1.933 -1.927 0.178
H -1.270 -0.517 -2.548
H -2.748 1.652 -0.101
H 2.774 -0.174 1.669
N -1.156 0.441 -0.694
C -1.660 1.640 -0.049
H -1.258 1.253 -2.660
H 0.805 1.162 1.291
H -1.280 2.556 -0.528
H 0.736 1.300 -1.116
H -0.264 -2.844 1.441
C -1.620 0.397 -2.070
C 0.122 -0.834 1.553
H -2.708 0.404 -2.090
C 0.300 0.394 -0.661
C 2.368 -0.114 0.652
H -0.879 -0.466 1.792
H 2.896 0.690 0.136
H 0.620 -0.448 -1.274

Structure: CN(C)C[C@@H](CN)CO

24
C5H14BNO3
C -2.512 -1.105 0.488
H -2.986 -0.703 -0.405
N -1.258 -0.407 0.735
H 1.909 -1.016 -1.731
H -2.359 -2.184 0.349
H -1.131 1.465 0.680
O -0.634 2.263 0.420
H -3.182 -0.958 1.333
H -0.054 -1.641 -0.486
H 1.176 0.381 -2.514
C 1.708 0.054 -1.621
H 1.494 0.028 0.485
H -0.382 -1.961 1.887
H 0.237 -0.326 2.206
O 2.938 0.781 -1.631
H 2.120 2.462 -1.070
C 0.873 0.325 -0.371
C -0.654 -0.899 1.965
H -1.362 -0.782 2.783
H 3.501 0.423 -0.942
H -0.938 -0.353 -1.306
O 1.344 2.853 -0.652
B 0.510 1.882 -0.195
C -0.359 -0.583 -0.408

Structure: CN(C)C[C@@H](CO)B(O)O